# Calculated geometry (gas phase, Å, at the energy minimum)

37
C11H13BN8O4
C -3.1544 2.1486 1.7520
H 1.5436 -3.1099 1.6331
N 0.4727 -2.0236 -1.3788
C 0.2640 -1.1822 -0.3846
H -0.7238 -2.6615 -2.9187
O 0.3665 -0.4956 2.9431
O 3.6320 -1.0527 0.9776
C 3.2329 1.3075 -1.1825
C -1.0637 -0.6603 -0.4614
H 4.1028 1.1189 -0.5766
C 1.8812 1.7668 -2.7027
N -0.6750 -2.0763 -2.1057
C -1.6278 -1.2701 -1.5953
N 2.5358 -1.5939 0.2182
H 0.6235 1.1939 0.8489
N 3.2121 1.6885 -2.4468
N -1.7398 0.2262 0.2726
B 0.9186 -1.3552 2.0547
H -4.5397 0.0609 -1.5895
C -2.9744 0.4565 -0.1615
O 1.1151 -2.6594 2.3693
N -2.8651 -1.0565 -2.0453
H -2.3123 2.7382 1.3911
C -3.8074 1.4425 0.5993
H 4.0332 -1.8346 1.3631
N 1.0919 1.4604 -1.6866
H -2.7482 1.4264 2.4578
N 1.9827 1.1729 -0.7071
C -3.5265 -0.1800 -1.3022
C 1.3397 -0.8299 0.5991
O -4.9577 1.6442 0.2686
H 1.4795 2.0610 -3.6564
H 2.3171 0.9608 1.3142
H -3.8863 2.7904 2.2311
H 0.1385 -0.9258 3.7708
H 2.7648 -1.3920 -0.7520
C 1.5535 0.6951 0.5890

Structure: CC(=O)c1cnc2[nH]nc([C@](Cn3cncn3)(NO)B(O)O)c2n1

30
C11H16N2O
C 2.3950 -0.7488 -2.2699
H -1.2580 -1.5190 2.6266
H 0.0971 2.8354 1.5720
H -1.5656 -2.9450 0.6769
C 1.0276 -0.9303 -2.8628
C 0.5368 2.1892 2.3293
C -0.1457 0.5205 0.1633
O 2.7084 0.1525 -1.5283
H -1.3112 0.0425 4.0843
H 3.1448 -1.5030 -2.5707
N -0.2845 1.0131 2.5357
C -1.2830 -0.0123 -3.1686
H -1.7073 -1.0150 -3.1802
C -1.1650 -1.9473 0.5446
H 0.5804 2.7493 3.2587
H -2.0379 0.6695 -2.7790
N -0.8638 -1.6007 -0.7086
H 0.3031 1.4750 -0.0606
C -0.3620 -0.3698 -0.8771
C -0.9942 -1.1370 1.6536
H 1.5564 1.9385 2.0196
C -0.0275 0.0145 -2.3009
H -1.0492 0.2827 -4.1919
C -0.3313 0.4686 3.8766
H 1.1366 -0.7974 -3.9452
H 0.7206 -1.9690 -2.7135
H 0.4244 -0.3074 4.0387
H -0.1622 1.2728 4.5866
C -0.4696 0.1544 1.4795
H 0.3868 1.0235 -2.2889

Structure: C[C@H](CC=O)c1cc(N(C)C)ccn1

30
C7H12N8O2S
O -1.1513 -3.3630 0.5578
C 0.4274 2.2983 1.7656
C 3.1932 1.9074 -2.2860
N 2.3207 2.7606 -2.7111
N -2.4699 1.2513 0.8223
N -3.4298 -0.5142 1.6728
H -0.9975 -1.4296 -1.1227
C -0.0166 -1.7676 -0.7882
H -0.6121 2.4704 2.0417
H 1.0758 2.5369 2.6017
H -1.2008 -4.2769 0.8410
C -0.1096 -3.2278 -0.4059
H 0.6857 2.9294 0.9144
N -3.6134 0.7183 1.3320
C -1.5782 0.2885 0.8794
N -0.1178 1.1243 -0.7675
H -0.3335 -3.8224 -1.2938
S 2.5751 0.7460 -1.1626
C 1.0475 1.5413 -1.3592
H -1.7709 -1.7396 1.4626
O 0.6682 0.9227 1.4810
N 1.0764 2.5586 -2.1748
H 1.3717 -0.9823 0.5537
H 4.2275 1.9172 -2.5873
H -0.8761 1.7855 -0.8731
H 0.8414 -3.5664 0.0133
C -0.1294 0.3636 0.4668
N -2.1489 -0.7980 1.4035
H 0.6642 -1.6583 -1.6387
N 0.3812 -0.9742 0.3613

Structure: CO[C@](NCCO)(Nc1nncs1)c1nnn[nH]1

41
C11H20N4O5Si
Si 0.1633 -0.9701 2.4728
H 4.1318 1.8119 1.3659
H 2.7824 1.2856 2.1173
H -1.8191 -2.4218 2.7580
N 3.4502 1.0664 1.3888
C -0.0798 -0.0737 4.0940
O -0.9668 0.9340 -0.2235
C 2.7432 0.9708 0.1188
C 1.5007 -2.2511 2.6424
O 0.3052 -1.6059 -0.9664
H -2.2197 -0.9957 1.7981
H 1.6288 -0.3210 -1.9061
H 2.1575 -1.0254 0.5022
H 0.3324 2.2017 0.7349
H 1.2811 -2.8953 3.4956
C -3.8353 0.6507 -5.6461
H 0.3801 1.7051 -1.5649
O -1.4984 2.4732 -2.8578
C -0.1968 1.2640 0.9425
O -3.2008 1.5208 -4.8361
C 0.9191 -0.3405 -1.0708
H -4.5236 1.0435 -6.3713
H 0.8518 0.3773 4.4384
H -1.3288 -2.3205 1.0567
C -1.4533 -1.7518 1.9774
N -2.5942 -0.5560 -4.3910
H 3.4464 0.6504 -0.6515
H 1.5646 -2.8850 1.7576
C -1.5785 1.2941 -3.0458
C -0.1073 0.7600 -1.3035
H -0.3373 -1.6899 -1.6772
C -2.4475 0.6893 -4.0843
H -0.8285 0.7167 4.0192
H 2.4759 -1.7914 2.8091
N 0.7082 0.2235 1.3141
H -0.4222 -0.7682 4.8634
C 1.6568 -0.0931 0.2469
H -0.9254 1.4415 1.7287
H 2.3143 1.9242 -0.2156
O -0.9099 0.3330 -2.3966
N -3.5207 -0.5812 -5.4345

Structure: C[Si](C)(C)N1CO[C@H](OC(=O)c2nnco2)[C@H](O)[C@H]1CN

41
C11H20N4O5Si
O -0.1092 0.8715 6.0282
C 1.9306 -0.8504 -3.1794
H -1.1885 3.2764 -1.6771
C -1.0677 0.4937 6.8949
C -0.5978 -1.2439 -0.0673
Si 0.1185 -0.9800 -2.7425
N -0.1625 -0.3703 -1.1299
H -1.5666 1.6846 -1.6692
C -0.3926 0.0967 4.9560
C -0.4215 -2.7603 -2.8367
N -1.8614 -0.4098 6.4323
H 1.0190 2.8140 -0.9003
H -1.4845 -2.8846 -2.6278
C 0.5435 0.8869 0.8928
H 0.7341 1.9349 -2.3977
C 0.8492 -0.4662 1.5670
N -0.9986 2.3945 -1.2224
O 0.1097 -0.5873 2.8029
H 2.2847 0.1810 -3.2068
C -0.8727 -0.0039 -3.9917
H 2.1079 -1.2797 -4.1672
O 0.4997 -1.5564 0.7966
O -0.7282 1.3363 1.2991
H 1.9093 -0.5437 1.8009
O 1.4025 1.0151 3.7276
H -0.6176 1.0565 -3.9965
N -1.4108 -0.6754 5.1368
H -0.9484 -2.1882 -0.4661
H -1.9421 -0.0916 -3.7916
H -1.0880 0.9594 7.8625
C 0.6872 0.7180 -0.6233
H 0.1397 -3.3986 -2.1539
H -1.3799 -0.7806 0.5326
H 1.7475 0.4792 -0.7856
H 2.5447 -1.3979 -2.4624
H -0.2450 -3.1231 -3.8510
H 1.3131 1.5922 1.2195
C 0.4121 2.0295 -1.3551
H -1.0567 1.9157 0.5870
C 0.4802 0.2422 3.7633
H -0.6927 -0.3865 -4.9985

Structure: C[Si](C)(C)N1CO[C@H](OC(=O)c2nnco2)[C@H](O)[C@@H]1CN

41
C11H20N4O5Si
H -3.7863 -1.8964 2.1857
C 2.2985 2.1911 -1.8518
N 4.3422 3.5709 -1.5655
H 1.4834 -0.8894 0.1003
H -0.4485 2.2592 -1.1183
C -0.5703 1.1762 -1.1217
H 0.1755 2.3675 1.2319
H -3.6176 -1.0405 -1.1207
H 0.5526 0.7998 -2.9255
C 5.2431 2.5010 0.0540
O 4.0971 1.8411 -0.2100
H 1.2993 1.0411 1.0536
O -1.7436 0.9152 -1.8672
C -0.7019 0.6406 0.3096
C 0.5788 -1.2626 -0.3839
H -2.1211 -4.2273 1.2204
H 5.8673 2.1348 0.8478
C -2.9327 -1.2397 2.0071
H -1.7130 0.9064 0.6270
O 1.7512 2.8467 -2.6920
H -2.3284 -1.2230 2.9145
C -1.2999 -3.5811 0.9050
H -0.5592 -3.5692 1.7053
C 0.6034 0.5469 -1.8705
C -3.1074 -1.9856 -0.9266
H 0.0708 -0.1112 2.7682
H -2.5678 -2.2795 -1.8304
H -3.8772 -2.7400 -0.7513
N 5.4423 3.5206 -0.7081
C 3.5945 2.5736 -1.2341
H -3.3276 -0.2368 1.8421
H -0.8761 1.1851 2.9952
O 0.6185 -0.8294 -1.7587
N -0.5982 -0.8234 0.2961
C 0.2690 1.2823 1.3096
N 0.0475 0.8985 2.6956
Si -1.9628 -1.8753 0.5488
H -0.8479 -4.0449 0.0276
H -1.8261 -0.0403 -1.9482
O 1.8579 1.0423 -1.3318
H 0.6207 -2.3454 -0.4292

Structure: C[Si](C)(C)N1CO[C@H](OC(=O)c2nnco2)[C@@H](O)[C@@H]1CN